Distorted molecules: calculated positions (Å) and forces (eV/Å, ±0.009); atoms in the order of the SMILES, hydrogens last

# N#CC/C=C/C=C\C=C/CC(=O)O

Energy above the relaxed shape: 9.106 eV

atom x y z Fx Fy Fz
N1 -1.318 -2.890 -1.106 6.340 -8.134 -4.183
C2 -1.903 -2.063 -0.727 -8.653 8.764 6.354
C3 -2.912 -1.085 0.016 7.993 1.179 3.012
C4 -2.058 0.277 0.042 -1.177 3.285 -1.962
C5 -0.768 0.517 -0.549 -5.999 5.378 3.508
C6 -0.290 2.108 -0.581 6.658 -14.822 -1.331
C7 0.936 2.367 -0.806 4.003 1.578 -0.889
C8 2.106 1.417 -1.071 -5.897 0.083 6.870
C9 2.337 0.379 -0.259 -2.912 3.372 3.026
C10 1.788 0.076 1.264 -5.024 -2.375 -11.186
C11 0.839 -1.232 0.969 -2.068 -3.110 9.405
O12 0.040 -1.641 2.012 2.408 3.372 -4.864
O13 1.244 -2.267 0.294 3.297 2.300 -2.673
H14 -2.937 -1.116 1.200 -0.247 -1.482 -2.427
H15 -3.791 -1.135 -0.453 -3.353 0.398 -1.661
H16 -2.876 1.324 0.429 2.930 -3.247 -1.099
H17 -0.332 -0.322 -0.883 2.238 -2.332 -1.576
H18 -0.960 2.646 -0.448 -10.629 8.940 2.073
H19 1.065 3.448 -0.919 0.842 -0.166 -0.007
H20 2.448 1.628 -1.930 3.481 0.742 -6.050
H21 3.133 -0.125 -0.512 3.923 -3.352 -1.074
H22 2.541 -0.204 1.742 5.955 -2.227 4.727
H23 1.088 0.708 1.562 -2.221 3.156 1.806
H24 0.621 -2.935 0.143 -1.887 -1.296 0.204

Bond to hydrogen, length, relaxed length, force on H away from its neighbour:
C3–H14 1.185 1.092 -2.382
C3–H15 0.998 1.092 3.716
C4–H16 1.384 1.084 -4.496
C5–H17 1.003 1.085 3.449
C6–H18 0.870 1.084 14.039
C7–H19 1.095 1.084 -0.064
C8–H20 0.948 1.084 6.900
C9–H21 0.976 1.082 5.211
C10–H22 0.935 1.094 7.881
C10–H23 0.989 1.087 4.133
O13–H24 0.926 0.969 2.172

# NC(=O)NC(=O)NC(F)F

Energy above the relaxed shape: 0.501 eV

atom x y z Fx Fy Fz
N1 -0.942 -2.482 1.391 0.470 -0.711 1.754
C2 -0.401 -1.284 1.078 -2.055 0.256 -1.109
O3 -0.229 -0.429 1.917 0.958 0.304 -0.096
N4 -0.352 -1.108 -0.327 0.609 2.091 1.275
C5 0.046 0.054 -1.032 1.456 0.645 2.911
O6 0.188 0.116 -2.209 -0.587 -0.628 -1.749
N7 0.466 1.085 -0.186 -0.904 -0.108 -1.565
C8 0.857 2.307 -0.815 -0.010 0.296 3.692
F9 2.145 2.558 -0.482 0.039 0.244 -0.025
F10 0.125 3.381 -0.339 0.370 -0.751 0.018
H11 -1.469 -3.034 0.765 -0.211 -0.304 -0.670
H12 -1.102 -2.659 2.385 0.165 0.284 -0.823
H13 -0.459 -1.892 -0.888 -0.188 -1.446 -1.092
H14 0.269 0.981 0.803 0.176 0.328 0.118
H15 0.761 2.327 -1.829 -0.287 -0.502 -2.638

Bond to hydrogen, length, relaxed length, force on H away from its neighbour:
N1–H11 0.987 1.003 0.708
N1–H12 1.022 1.003 -0.875
N4–H13 0.970 1.006 1.821
N7–H14 1.014 1.015 0.047
C8–H15 1.019 1.084 2.643

# CN(C)COC(=O)CC(N)=O

Energy above the relaxed shape: 1.953 eV

atom x y z Fx Fy Fz
C1 2.668 0.762 -0.921 0.078 0.033 -0.020
N2 1.929 1.157 0.266 -0.165 -0.421 0.030
C3 0.820 2.042 -0.049 -0.107 0.146 -0.009
C4 1.593 0.083 1.111 0.250 0.927 0.530
O5 0.717 -0.918 0.464 4.770 -1.740 -2.249
C6 -0.487 -1.006 0.580 -6.108 9.137 8.674
O7 -1.088 -0.046 1.492 2.210 -4.417 -4.191
C8 -1.359 -1.906 -0.011 -0.500 -2.970 -2.146
C9 -2.620 -1.429 -0.725 -0.412 0.657 -0.011
N10 -3.364 -0.519 -0.058 0.054 -0.210 -0.152
O11 -2.933 -1.904 -1.799 0.155 -0.114 0.096
H12 3.047 1.654 -1.416 -0.009 -0.017 0.010
H13 2.051 0.206 -1.636 -0.015 0.006 -0.012
H14 3.514 0.141 -0.634 0.011 -0.013 -0.002
H15 0.299 2.316 0.865 -0.020 -0.053 -0.025
H16 1.210 2.944 -0.519 0.034 -0.031 0.003
H17 0.097 1.583 -0.736 0.032 0.007 0.062
H18 2.480 -0.493 1.356 -0.087 -0.107 -0.121
H19 1.082 0.435 2.001 -0.148 -0.124 -0.125
H20 -0.731 -2.400 -0.743 -0.426 -0.698 -0.471
H21 -1.671 -2.645 0.730 0.068 0.047 0.012
H22 -4.175 -0.153 -0.522 0.008 -0.057 -0.040
H23 -2.982 -0.062 0.753 0.327 0.011 0.160

Bond to hydrogen, length, relaxed length, force on H away from its neighbour:
C1–H12 1.088 1.088 -0.022
C1–H13 1.096 1.096 0.013
C1–H14 1.088 1.088 0.015
C3–H15 1.087 1.087 -0.025
C3–H16 1.089 1.089 -0.015
C3–H17 1.098 1.098 -0.063
C4–H18 1.086 1.086 -0.042
C4–H19 1.085 1.085 -0.073
C8–H20 1.084 1.084 0.389
C8–H21 1.092 1.092 -0.043
N10–H22 1.003 1.003 -0.009
N10–H23 1.006 1.006 0.258

# OB(O)/C=C/C=C\[SiH3]

Energy above the relaxed shape: 0.258 eV

atom x y z Fx Fy Fz
O1 -1.170 1.978 -3.100 0.087 0.022 -0.169
B2 -0.440 1.182 -2.260 -0.789 0.120 0.693
O3 0.774 0.639 -2.581 -0.117 -0.024 0.204
C4 -1.108 0.917 -0.835 5.693 -2.556 -0.971
C5 -0.376 0.155 0.068 -1.584 1.100 -0.648
C6 -0.899 -0.132 1.390 0.091 -0.055 0.017
C7 -0.255 -0.859 2.324 0.032 -0.046 0.077
Si8 1.429 -1.627 2.115 -0.040 0.002 0.022
H9 -0.773 2.141 -3.957 -0.017 0.014 -0.009
H10 1.100 0.851 -3.456 -0.035 0.011 0.027
H11 -2.006 1.283 -0.593 -3.261 1.291 0.976
H12 0.602 -0.245 -0.184 -0.107 0.133 -0.194
H13 -1.880 0.281 1.610 0.020 -0.012 -0.004
H14 -0.761 -1.001 3.274 0.007 -0.002 -0.004
H15 2.442 -0.609 1.772 0.013 0.004 -0.009
H16 1.426 -2.648 1.047 0.004 0.001 -0.005
H17 1.814 -2.272 3.385 0.002 -0.001 -0.002

Bond to hydrogen, length, relaxed length, force on H away from its neighbour:
O1–H9 0.958 0.958 0.003
O3–H10 0.958 0.958 -0.034
C4–H11 0.999 1.086 3.639
C5–H12 1.086 1.086 -0.100
C6–H13 1.087 1.087 -0.023
C7–H14 1.086 1.086 -0.007
Si8–H15 1.477 1.477 0.014
Si8–H16 1.478 1.478 0.003
Si8–H17 1.476 1.476 -0.001

# C=C[C@H](O/C=C\OC)C(F)(F)F

Energy above the relaxed shape: 1.387 eV

atom x y z Fx Fy Fz
C1 0.769 -1.845 -0.393 -1.507 -3.052 1.685
C2 -0.430 -1.339 -0.661 3.987 2.731 -1.056
C3 -0.502 0.088 -1.144 -4.176 -1.365 0.528
O4 -1.581 0.757 -0.472 -0.666 0.383 1.094
C5 -1.527 0.926 0.930 4.649 -0.578 -2.000
C6 -0.341 1.021 1.625 -5.564 0.041 -0.292
O7 0.830 1.060 1.116 5.028 -0.576 -0.043
C8 1.882 0.542 2.074 -0.698 3.526 0.269
C9 -0.923 0.208 -2.595 -0.114 -1.483 -2.466
F10 -1.111 1.464 -3.024 0.154 -1.071 0.542
F11 -2.084 -0.520 -2.913 2.101 1.347 0.767
F12 0.101 -0.347 -3.387 -1.635 0.909 1.171
H13 0.837 -2.913 0.003 -0.025 1.456 -0.837
H14 1.624 -1.276 -0.257 1.462 1.118 -0.236
H15 -1.255 -1.888 -0.729 -3.284 -2.097 -0.082
H16 0.340 0.621 -0.994 3.030 1.397 0.211
H17 -2.442 1.043 1.371 -2.002 0.201 0.914
H18 -0.475 1.209 2.649 0.097 0.115 1.489
H19 2.859 0.674 1.596 -0.540 -0.328 0.016
H20 1.598 -0.424 2.331 -0.102 -1.881 0.178
H21 1.883 1.163 3.063 -0.196 -0.792 -1.853

Bond to hydrogen, length, relaxed length, force on H away from its neighbour:
C1–H13 1.141 1.081 -1.655
C1–H14 1.036 1.081 1.790
C2–H15 0.993 1.082 3.892
C3–H16 1.008 1.089 3.302
C5–H17 1.022 1.079 2.209
C6–H18 1.050 1.084 1.461
C8–H19 1.096 1.086 -0.528
C8–H20 1.039 1.091 1.820
C8–H21 1.168 1.093 -1.991

# CC#CCN(C)[N+](=O)[O-]

Energy above the relaxed shape: 0.248 eV

atom x y z Fx Fy Fz
C1 0.817 0.781 -2.958 -2.028 0.643 -0.481
C2 0.589 0.834 -1.513 0.398 -0.002 -0.957
C3 0.489 0.880 -0.320 -0.103 -0.119 0.131
C4 0.311 0.868 1.114 -0.194 0.969 1.001
N5 -0.290 -0.363 1.638 -0.998 0.553 -0.915
C6 -1.653 -0.628 1.119 -0.120 -1.169 2.890
N7 0.542 -1.438 1.515 0.255 -2.432 0.621
O8 0.037 -2.568 1.471 -0.318 0.940 -0.224
O9 1.739 -1.270 1.590 0.532 0.802 -0.173
H10 0.767 1.800 -3.415 0.084 -0.832 0.424
H11 0.025 0.159 -3.443 0.493 0.566 0.374
H12 1.731 0.324 -3.213 1.214 -0.390 -0.098
H13 -0.380 1.683 1.417 0.390 -0.507 -0.149
H14 1.259 1.052 1.627 -0.226 -0.168 -0.097
H15 -2.107 -1.451 1.752 0.546 1.062 -0.825
H16 -1.684 -0.921 0.117 0.251 -0.429 -1.632
H17 -2.226 0.266 1.259 -0.177 0.514 0.108

Bond to hydrogen, length, relaxed length, force on H away from its neighbour:
C1–H10 1.118 1.088 -0.935
C1–H11 1.118 1.088 -0.827
C1–H12 1.053 1.089 1.246
C4–H13 1.111 1.088 -0.655
C4–H14 1.093 1.085 -0.270
C6–H15 1.133 1.083 -1.451
C6–H16 1.044 1.090 1.679
C6–H17 1.071 1.086 0.538